## Tautomers (calculated, isolated molecules, 298.15 K, ±0.3 to 0.8 kcal/mol)

tautomer A: tautomer B | ΔH (A to B) (kcal/mol) | ΔG (A to B) (kcal/mol) | B at equilibrium (%)
- CS(=O)C(O)C(=O)Cc1ccc(C(F)(F)F)cc1: CS(=O)C(O)C(O)=Cc1ccc(C(F)(F)F)cc1 | 6.6 | 6.8 | <1
- CS(=O)C(O)C(=O)Cc1ccc(C(F)(F)F)cc1: CS(=O)C(O)=C(O)Cc1ccc(C(F)(F)F)cc1 | 7.8 | 7.9 | <1
- CS(=O)C(O)C(=O)Cc1ccc(C(F)(F)F)cc1: CS(=O)C(=O)C(O)Cc1ccc(C(F)(F)F)cc1 | 4.1 | 4.1 | <1
- CS(=O)CC(=O)C(O)C(N)=O: CS(=O)CC(=O)C(=O)C(N)O | 22.7 | 22.3 | <1
- CS(=O)CC(=O)C(O)C(N)=O: CS(=O)CC(O)C(=O)C(N)=O | 2.3 | 2.5 | 1
- CS(=O)CC(=O)C(O)C(N)=O: CS(=O)CC(=O)C(O)=C(N)O | 1.6 | 2.4 | 2
- CS(=O)CC(=O)C(O)C(N)=O: CS(=O)CC(O)C(=O)C(=N)O | 17.0 | 17.2 | <1
- CS(=O)CC(=O)C(O)S: CS(=O)CC(O)C(=O)S | -6.6 | -7.0 | >99
- CS(=O)CC(=O)C(O)S: CS(=O)C=C(O)C(O)S | 6.5 | 5.7 | <1
- CS(=O)CC(=O)C(O)S: CS(=O)CC(O)=C(O)S | 4.2 | 3.9 | <1
- CS(=O)CC(=O)C(O)S: CS(=O)CC(O)C(O)=S | -3.9 | -3.6 | >99
- CSC(O)C(C)=O: CSC(O)=C(C)O | 8.5 | 8.7 | <1
- CSC(O)C(C)=O: C=C(O)C(O)SC | 13.2 | 13.9 | <1
- CSC(O)C(C)=O: CSC(=O)C(C)O | -5.7 | -5.3 | >99